Calculated conformers of C=CCNC(=O)NCC=O (isolated molecules, atoms numbered as in the SMILES, hydrogens last, machine-learned potential, ±0.4 kJ/mol)

{"conformer": "1", "shape": "C1-C2-C3-N4 120°; C2-C3-N4-C5 82°; C3-N4-C5-O6 13°; N4-C5-N7-C8 -170°; C5-N7-C8-C9 161°", "relative_energy_kj_per_mol": 0.0}
{"conformer": "2", "shape": "C1-C2-C3-N4 -122°; C2-C3-N4-C5 -158°; C3-N4-C5-O6 11°; N4-C5-N7-C8 -170°; C5-N7-C8-C9 153°", "relative_energy_kj_per_mol": 1.3}
{"conformer": "3", "shape": "C1-C2-C3-N4 125°; C2-C3-N4-C5 -80°; C3-N4-C5-O6 -162°; N4-C5-N7-C8 173°; C5-N7-C8-C9 -166°", "relative_energy_kj_per_mol": 1.4}
{"conformer": "4", "shape": "C1-C2-C3-N4 7°; C2-C3-N4-C5 -154°; C3-N4-C5-O6 11°; N4-C5-N7-C8 -169°; C5-N7-C8-C9 152°", "relative_energy_kj_per_mol": 3.0}